Reaction enthalpies from bond strengths, calculated (isolated molecules, 298.15 K, bond dissociation enthalpies in kJ/mol, from a machine-learned potential, ±2 kJ/mol)

C=CCC1CNC1=O + chloromethane (CCl) -> CC1CNC1=O + C=CCCl
Broken: C-C in C=CCC1CNC1=O 320.5, C-Cl in chloromethane (CCl) 349.7
Formed: C-C in CC1CNC1=O 381.2, C-Cl in C=CCCl 290.4
ΔH = 670.2 - 671.6 = -1.4 kJ/mol

C=CC(CC(C=C)c1ccc(N)cc1)C(=O)O + chloromethane (CCl) -> acetic acid (CC(=O)O) + C=CC(Cl)CC(C=C)c1ccc(N)cc1
Broken: C-C in C=CC(CC(C=C)c1ccc(N)cc1)C(=O)O 326.1, C-Cl in chloromethane (CCl) 349.7
Formed: C-C in acetic acid (CC(=O)O) 392.3, C-Cl in C=CC(Cl)CC(C=C)c1ccc(N)cc1 301.7
ΔH = 675.8 - 694.0 = -18.2 kJ/mol